Effects of one substituent, calculated (isolated molecules, 298.15 K, machine-learned potential, ±0.5 kcal/mol)

Bond dissociation enthalpy

substituent,molecule,product,bond dissociation enthalpy (kcal/mol)
dimethylamino,CC(CCC1CC1)N(C)C,[CH3] + CN(C)[CH]CCC1CC1,80.6
trifluoromethyl,CC(CCC1CC1)C(F)(F)F,[CH3] + FC(F)(F)[CH]CCC1CC1,90.9
ethynyl,C#CC(C)CCC1CC1,C#C[CH]CCC1CC1 + [CH3],78.7
dimethoxyphosphoryloxy,COP(=O)(OC)OC(C)CCC1CC1,COP(=O)(OC)O[CH]CCC1CC1 + [CH3],91.0
methylsulfonyloxy,CC(CCC1CC1)OS(C)(=O)=O,[CH3] + CS(=O)(=O)O[CH]CCC1CC1,92.1
carboxy,CC(CCC1CC1)C(=O)O,[CH3] + O=C(O)[CH]CCC1CC1,82.7
carbamoyl,CC(CCC1CC1)C(N)=O,[CH3] + NC(=O)[CH]CCC1CC1,83.4
methylthio,CSC(C)CCC1CC1,CS[CH]CCC1CC1 + [CH3],82.3
methylsulfonyl,CC(CCC1CC1)S(C)(=O)=O,[CH3] + CS(=O)(=O)[CH]CCC1CC1,89.0
methyl,CC(C)CCC1CC1,[CH3] + C[CH]CCC1CC1,87.9
bromo,CC(Br)CCC1CC1,[CH3] + Br[CH]CCC1CC1,89.5
methoxycarbonyl,COC(=O)C(C)CCC1CC1,COC(=O)[CH]CCC1CC1 + [CH3],82.8
nitro,CC(CCC1CC1)[N+](=O)[O-],[CH3] + O=[N+]([O-])[CH]CCC1CC1,88.0
benzyl,CC(CCC1CC1)Cc1ccccc1,[CH3] + [CH](CCC1CC1)Cc1ccccc1,88.6
mercapto,CC(S)CCC1CC1,[CH3] + S[CH]CCC1CC1,83.8
amino,CC(N)CCC1CC1,[CH3] + N[CH]CCC1CC1,83.3
acetoxy,CC(=O)OC(C)CCC1CC1,CC(=O)O[CH]CCC1CC1 + [CH3],90.2
cyano,CC(C#N)CCC1CC1,[CH3] + N#C[CH]CCC1CC1,82.3
formyl,CC(C=O)CCC1CC1,[CH3] + O=C[CH]CCC1CC1,79.3
ethyl,CCC(C)CCC1CC1,CC[CH]CCC1CC1 + [CH3],87.4
phosphonooxy,CC(CCC1CC1)OP(=O)(O)O,[CH3] + O=P(O)(O)O[CH]CCC1CC1,91.0
chloro,CC(Cl)CCC1CC1,[CH3] + Cl[CH]CCC1CC1,89.0
methoxy,COC(C)CCC1CC1,CO[CH]CCC1CC1 + [CH3],86.3
aminomethyl,CC(CN)CCC1CC1,[CH3] + NC[CH]CCC1CC1,88.2
acetamido,CC(=O)NC(C)CCC1CC1,CC(=O)N[CH]CCC1CC1 + [CH3],84.0
acetyl,CC(=O)C(C)CCC1CC1,CC(=O)[CH]CCC1CC1 + [CH3],80.5
hydroxymethyl,CC(CO)CCC1CC1,[CH3] + OC[CH]CCC1CC1,88.4
H,CCCCC1CC1,[CH3] + [CH2]CCC1CC1,89.3
tert-butyl,CC(CCC1CC1)C(C)(C)C,[CH3] + CC(C)(C)[CH]CCC1CC1,86.0
vinyl,C=CC(C)CCC1CC1,C=C[CH]CCC1CC1 + [CH3],74.9
cyclopropyl,CC(CCC1CC1)C1CC1,[CH3] + [CH](CCC1CC1)C1CC1,86.6
hydroxy,CC(O)CCC1CC1,[CH3] + O[CH]CCC1CC1,86.8
azidocarbonyl,CC(CCC1CC1)C(=O)N=[N+]=[N-],[CH3] + [N-]=[N+]=NC(=O)[CH]CCC1CC1,81.8
phenyl,CC(CCC1CC1)c1ccccc1,[CH3] + [CH](CCC1CC1)c1ccccc1,77.0
fluoro,CC(F)CCC1CC1,[CH3] + F[CH]CCC1CC1,92.4
isopropyl,CC(C)C(C)CCC1CC1,CC(C)[CH]CCC1CC1 + [CH3],86.8
azido,CC(CCC1CC1)N=[N+]=[N-],[CH3] + [N-]=[N+]=N[CH]CCC1CC1,82.6

Deprotonation enthalpy

substituent,molecule,product,deprotonation enthalpy (kcal/mol)
dimethylphosphino,CP(C)CC(=O)C(=O)C[N+](=O)[O-],CP(C)[CH-]C(=O)C(=O)C[N+](=O)[O-],332.1
4-chlorophenyl,O=C(Cc1ccc(Cl)cc1)C(=O)C[N+](=O)[O-],O=C([CH-]c1ccc(Cl)cc1)C(=O)C[N+](=O)[O-],321.1
H,CC(=O)C(=O)C[N+](=O)[O-],[CH2-]C(=O)C(=O)C[N+](=O)[O-],340.3
trifluoromethoxy,O=C(COC(F)(F)F)C(=O)C[N+](=O)[O-],O=C([CH-]OC(F)(F)F)C(=O)C[N+](=O)[O-],326.6
cyclobutyl,O=C(CC1CCC1)C(=O)C[N+](=O)[O-],O=C([CH-]C1CCC1)C(=O)C[N+](=O)[O-],336.9
acetyl,CC(=O)CC(=O)C(=O)C[N+](=O)[O-],CC(=O)[CH-]C(=O)C(=O)C[N+](=O)[O-],323.6